Conformers, computed (gas phase, atoms numbered as in the SMILES, hydrogens last, ±0.4 kJ/mol):

**C[Si](C)(C)[C@@H]1[C@@H](F)CC[C@]2(C(=O)O)CCCS[C@@H]12**

conformer: shape, energy above the lowest (kJ/mol)
1: C1-Si2-C5-C6 90°; C9-C10-C11-O12 90°; C10-C11-O13-H34 176°; Si2 on C5 equatorial; F7 on C6 equatorial; C11 on C10 axial; C14 on C10 equatorial; S17 on C18 equatorial; C9 on C10 equatorial; C11 on C10 axial; C5 on C18 equatorial, 0.00
2: C1-Si2-C5-C6 -28°; C9-C10-C11-O12 -92°; C10-C11-O13-H34 -179°; Si2 on C5 equatorial; F7 on C6 equatorial; C11 on C10 axial; C14 on C10 equatorial; S17 on C18 equatorial; C9 on C10 equatorial; C11 on C10 axial; C5 on C18 equatorial, 0.45
3: C1-Si2-C5-C6 -42°; C9-C10-C11-O12 -101°; C10-C11-O13-H34 -178°, 17.37
4: C1-Si2-C5-C6 79°; C9-C10-C11-O12 -20°; C10-C11-O13-H34 -2°, 23.20

**C[Si](C)(C)[C@@H]1[C@H](F)CC[C@@]2(C(=O)O)CCCS[C@H]12**

1: C1-Si2-C5-C6 -74°; C9-C10-C11-O12 23°; C10-C11-O13-H34 3°; Si2 on C5 axial; F7 on C6 equatorial; C11 on C10 axial; C14 on C10 equatorial; S17 on C18 equatorial; C9 on C10 equatorial; C11 on C10 axial; C5 on C18 equatorial, 0.00
2: C1-Si2-C5-C6 -84°; C9-C10-C11-O12 -93°; C10-C11-O13-H34 -176°; Si2 on C5 axial; F7 on C6 equatorial; C11 on C10 axial; C14 on C10 equatorial; S17 on C18 equatorial; C9 on C10 equatorial; C11 on C10 axial; C5 on C18 equatorial, 3.15
3: C1-Si2-C5-C6 -74°; C9-C10-C11-O12 21°; C10-C11-O13-H34 -178°; Si2 on C5 axial; F7 on C6 equatorial; C11 on C10 axial; C14 on C10 equatorial; S17 on C18 equatorial; C9 on C10 equatorial; C11 on C10 axial; C5 on C18 equatorial, 11.86
4: C1-Si2-C5-C6 -74°; C9-C10-C11-O12 17°; C10-C11-O13-H34 4°, 21.17
5: C1-Si2-C5-C6 83°; C9-C10-C11-O12 -144°; C10-C11-O13-H34 177°, 27.93